## Geometry (computed, isolated molecules, Å, at the energy minimum)

### CC(C)(C)Cc1ccccc1, C11H16

27
CC(C)(C)Cc1ccccc1
H -1.52 -0.73 1.00
C 1.63 1.91 2.60
H 2.46 0.16 -0.18
H 3.44 0.96 1.94
H -0.31 2.76 2.97
C -0.08 0.46 -1.09
C -0.25 1.72 1.09
H -2.01 -0.54 -2.72
C 0.31 -1.99 -0.61
C 1.85 0.72 0.51
H -1.74 -2.26 -2.40
H 0.70 -1.79 0.39
H -0.46 -1.28 -3.14
H -0.15 -2.98 -0.61
C 2.40 1.17 1.71
H -0.84 1.17 -1.44
H 1.14 -2.00 -1.31
H 2.05 2.27 3.52
H -2.35 -1.93 0.01
H -2.63 -0.21 -0.27
C -1.87 -0.95 -0.01
C 0.30 2.18 2.28
H -1.28 1.95 0.85
H 0.69 0.43 -1.86
C 0.52 0.98 0.19
C -1.27 -1.27 -2.40
C -0.73 -0.94 -1.01

Rotational constants (GHz): 2.393, 0.669, 0.607

### CC/C=C/P(C)C, C6H13P

20
CC/C=C/P(C)C
H -0.47 0.18 3.26
H 0.82 0.39 -2.61
H -1.40 1.82 1.59
H -0.33 0.73 -0.24
H -1.18 -2.13 -2.85
H -0.53 2.63 2.90
C -1.24 -1.53 -1.95
C 0.09 -0.21 0.11
C 0.17 0.63 2.50
C -0.42 1.96 2.05
H -1.98 -1.97 -1.29
H 1.45 -1.13 -3.26
C 1.33 -0.54 -2.36
H 2.32 -0.30 -1.97
H 0.23 2.45 1.32
P 0.40 -1.52 -1.11
H 1.13 0.79 2.99
H 0.80 -1.33 1.72
H -1.56 -0.52 -2.22
C 0.38 -0.38 1.41

Rotational constants (GHz): 4.100, 0.943, 0.922

### FCC[C@H](F)C1CCC1, C7H12F2

21
FCC[C@H](F)C1CCC1
H -1.27 1.09 -0.04
H 1.11 1.33 -0.65
F 1.67 -0.38 0.23
C -0.52 0.49 0.48
H -0.47 2.08 2.10
H -0.47 0.14 -2.22
C 0.35 -0.37 -1.72
C 0.68 0.36 -0.43
C 1.53 -0.46 -2.66
C -0.31 1.02 1.91
H -1.23 -0.50 3.33
C -1.39 0.02 2.38
H 0.02 -1.38 -1.47
H -2.01 -1.21 0.58
H -2.37 0.47 2.39
H 0.68 0.74 2.28
H 2.39 -0.90 -2.17
C -1.15 -0.78 1.08
H -0.39 -1.55 1.22
H 1.28 -1.02 -3.55
F 1.89 0.82 -3.06

Rotational constants (GHz): 3.990, 0.767, 0.748

### C=C[C@H]1CCC[C@H]2NC[C@@H](C#N)[C@]12C(C)=O, C13H18N2O

34
C=C[C@H]1CCC[C@H]2NC[C@@H](C#N)[C@]12C(C)=O
C 1.41 -0.14 -1.02
H 3.00 -1.56 -0.84
H 2.90 -0.39 1.29
H -0.97 0.06 3.55
H 1.01 -0.46 2.80
H 2.48 -2.06 1.60
N 1.28 -0.11 -2.47
H 0.80 1.83 -3.20
H 0.85 -0.98 -2.74
C -1.01 -0.92 -0.69
C -0.30 1.39 -1.37
C -1.39 0.87 2.97
H -2.21 1.42 3.41
C -1.70 1.79 -1.49
C 0.83 -0.69 1.75
C 2.02 -1.38 -0.40
H -1.40 2.01 1.24
H -2.08 -1.24 1.13
C -0.93 1.18 1.76
O -0.81 -1.76 -1.55
C -2.29 -0.96 0.10
H 0.24 2.26 -0.98
H 1.40 -2.25 -0.62
H -0.46 0.62 -3.42
H -2.94 -1.70 -0.36
N -2.81 2.10 -1.59
C 0.23 0.54 1.05
C 2.14 -1.15 1.10
H 0.10 -1.50 1.73
C 0.02 0.20 -0.43
H -2.78 0.01 0.12
C 0.31 0.96 -2.74
H 1.02 1.31 1.04
H 2.05 0.70 -0.74

Rotational constants (GHz): 0.651, 0.622, 0.432

### C=C[C@H]1CCC[C@H]2NC[C@@H](C#N)[C@@]12C(C)=O, C13H18N2O

34
C=C[C@H]1CCC[C@H]2NC[C@@H](C#N)[C@@]12C(C)=O
H -3.28 0.57 0.33
C 1.23 0.14 -0.20
H 3.95 -1.87 0.64
H 0.08 2.26 -2.72
C 3.27 -1.03 0.64
C 0.11 1.86 -1.70
H -1.54 0.50 -1.99
O 0.01 -1.56 2.38
H -2.03 2.08 -1.41
C 1.16 0.76 -1.61
H 2.15 1.15 -1.84
H -2.81 -1.97 0.70
C -1.24 0.82 0.13
H -1.07 1.68 0.78
H -0.83 1.14 3.01
H -0.53 -2.36 0.47
C 2.20 -1.00 -0.15
N -0.34 -2.23 -2.63
C 0.16 0.77 2.76
H 0.71 1.58 2.28
H 0.37 2.68 -1.04
C -0.16 -0.25 0.37
C -2.36 -1.25 0.01
C -0.84 -1.53 -0.16
H 0.94 -0.01 -2.35
C 0.00 -0.45 1.89
H 0.66 0.47 3.68
C -0.54 -1.90 -1.54
H 1.62 0.93 0.46
H 2.01 -1.83 -0.82
C -1.26 1.31 -1.31
N -2.42 0.10 0.58
H -2.86 -1.33 -0.95
H 3.49 -0.21 1.32

Rotational constants (GHz): 0.626, 0.587, 0.502